# Computed conformers (isolated molecules, atoms numbered as in the SMILES, hydrogens last, ±0.1 kcal/mol)

## CC(C)(C)[C@H](O)/C=C/C(N)=O

conformer: shape | energy above the lowest (kcal/mol)
1: C1-C2-C5-O6 -62°; C2-C5-O6-H22 173°; C2-C5-C7-C8 109°; C7-C8-C9-N10 178°; C8-C9-N10-H25 -10° | 0.00
2: C1-C2-C5-O6 -56°; C2-C5-O6-H22 -63°; C2-C5-C7-C8 131°; C7-C8-C9-N10 -176°; C8-C9-N10-H25 13° | 0.66
3: C1-C2-C5-O6 -60°; C2-C5-O6-H22 179°; C2-C5-C7-C8 -118°; C7-C8-C9-N10 -19°; C8-C9-N10-H25 -173° | 1.44
4: C1-C2-C5-O6 -177°; C2-C5-O6-H22 -75°; C2-C5-C7-C8 -117°; C7-C8-C9-N10 178°; C8-C9-N10-H25 -175° | 1.56

## CC(C)(C)[C@H](O)/C=C\C(N)=O

1: C1-C2-C5-O6 -61°; C2-C5-O6-H22 166°; C2-C5-C7-C8 -168°; C7-C8-C9-N10 163°; C8-C9-N10-H25 -7°; hydrogen bond O6-H···O11 1.91 Å | 0.00
2: C1-C2-C5-O6 -176°; C2-C5-O6-H22 -82°; C2-C5-C7-C8 101°; C7-C8-C9-N10 176°; C8-C9-N10-H25 -178°; hydrogen bond O6-H···O11 1.72 Å | 0.46
3: C1-C2-C5-O6 59°; C2-C5-O6-H22 166°; C2-C5-C7-C8 -108°; C7-C8-C9-N10 -173°; C8-C9-N10-H25 -180° | 2.20
4: C1-C2-C5-O6 61°; C2-C5-O6-H22 -78°; C2-C5-C7-C8 -158°; C7-C8-C9-N10 -32°; C8-C9-N10-H25 -8°; hydrogen bond N10-H···O6 2.00 Å | 2.40
5: C1-C2-C5-O6 -59°; C2-C5-O6-H22 72°; C2-C5-C7-C8 -103°; C7-C8-C9-N10 -172°; C8-C9-N10-H25 12° | 2.65